Reaction enthalpies from bond strengths (calculated, isolated molecules, 298.15 K, bond dissociation enthalpies in kcal/mol, from a machine-learned potential, ±0.6 kcal/mol)

CC(=O)NN1CC(C(C)(C)C)CC1=O + Br (hydrogen bromide) -> CC(=O)NN1CC(Br)CC1=O + CC(C)C (isobutane): ΔH 6.7 kcal/mol
  broken: C-C in CC(=O)NN1CC(C(C)(C)C)CC1=O 84.9, Br-H in Br (hydrogen bromide) 87.2
  formed: C-Br in CC(=O)NN1CC(Br)CC1=O 68.6, C-H in CC(C)C (isobutane) 96.8